# Computed heats of reaction (gas phase, 298.15 K, ±3 kJ/mol)

| reaction | type | ΔH (kJ/mol) | ΔG (kJ/mol) |
| --- | --- | --- | --- |
| CCC(=O)C=CC(O)CO + hydrogen ([H][H]) -> CCC(O)C=CC(O)CO | hydrogenation of the C=O bond | -46.9 | -14.1 |
| CCC(=O)C=CC(O)CO + methane (C) -> CCC(=O)C=CCO + ethanol (CCO) | exchange of groups with methane | 35.8 | 20.8 |